Reaction enthalpies from bond strengths, computed (isolated molecules, 298.15 K, bond dissociation enthalpies in kJ/mol, machine-learned potential, ±1.9 kJ/mol):

CC(C)CC(C)O + hydrogen fluoride, F → fluoromethane, CF + CCCC(C)O: ΔH 65 kJ/mol
  broken: C-C in CC(C)CC(C)O 365, F-H in hydrogen fluoride, F 570
  formed: C-F in fluoromethane, CF 461, C-H in CCCC(C)O 409